Bond dissociation enthalpies (computed, gas phase, 298.15 K, some bonds left out, ±2 kJ/mol)

C=CCOC(=O)C(O)CN

bond,radicals formed,bond dissociation enthalpy (kJ/mol)
C-C,C=CCOC(=O)[CH]O + [CH2]N,295
C-O,allyl radical ([CH2]C=C) + NCC(O)C([O])=O,313
C-H,C=C[CH]OC(=O)C(O)CN + hydrogen atom ([H]),351
C-H,C=CCOC(=O)[C](O)CN + hydrogen atom ([H]),355
C-N,[CH2]C(O)C(=O)OCC=C + amino radical ([NH2]),371
C-C,C=CCO[C]=O + NC[CH]O,371
C-O,C=CCOC(=O)[CH]CN + hydroxyl radical ([OH]),385
C-H,C=CCOC(=O)C(O)[CH]N + hydrogen atom ([H]),389
C-C,vinyl radical ([CH]=C) + [CH2]OC(=O)C(O)CN,419
N-H,C=CCOC(=O)C(O)C[NH] + hydrogen atom ([H]),425
C-O,C=CC[O] + NCC(O)[C]=O,426
C-H,C=[C]COC(=O)C(O)CN + hydrogen atom ([H]),459
O-H,C=CCOC(=O)C([O])CN + hydrogen atom ([H]),459
C-H,[CH]=CCOC(=O)C(O)CN + hydrogen atom ([H]),470

C#CCCOOC(C)=O

bond,radicals formed,bond dissociation enthalpy (kJ/mol)
O-O,C#CCC[O] + CC([O])=O,149
C-O,C#CC[CH2] + CC(=O)O[O],320
C-O,C#CCCO[O] + acetyl radical (C[C]=O),325
C-H,C#C[CH]COOC(C)=O + hydrogen atom ([H]),374
C-H,C#CCCOOC([CH2])=O + hydrogen atom ([H]),414
C-C,[C]#C + [CH2]COOC(C)=O,525
C-H,[C]#CCCOOC(C)=O + hydrogen atom ([H]),558

FC(F)(F)OC1C=CCCC1c1ccccc1

bond,radicals formed,bond dissociation enthalpy (kJ/mol)
C-O,[O]C(F)(F)F + [CH]1C=CCCC1c1ccccc1,352
C-H,FC(F)(F)OC1C=C[CH]CC1c1ccccc1 + hydrogen atom ([H]),353
C-H,FC(F)(F)O[C]1C=CCCC1c1ccccc1 + hydrogen atom ([H]),358
C-H,FC(F)(F)OC1C=CCC[C]1c1ccccc1 + hydrogen atom ([H]),375
C-H,FC(F)(F)OC1C=CC[CH]C1c1ccccc1 + hydrogen atom ([H]),413
C-C,FC(F)(F)OC1[CH]CCC=C1 + phenyl radical ([c]1ccccc1),428
C-O,F[C](F)F + [O]C1C=CCCC1c1ccccc1,439
C-H,FC(F)(F)OC1C=[C]CCC1c1ccccc1 + hydrogen atom ([H]),459
C-H,FC(F)(F)OC1[C]=CCCC1c1ccccc1 + hydrogen atom ([H]),467
C-H,FC(F)(F)OC1C=CCCC1c1[c]cccc1 + hydrogen atom ([H]),468
C-H,FC(F)(F)OC1C=CCCC1c1c[c]ccc1 + hydrogen atom ([H]),471
C-H,FC(F)(F)OC1C=CCCC1c1cc[c]cc1 + hydrogen atom ([H]),473
C-F,fluorine atom ([F]) + F[C](F)OC1C=CCCC1c1ccccc1,536

NC(=S)Nc1ccco1

bond,radicals formed,bond dissociation enthalpy (kJ/mol)
C-N,N[C]=S + [NH]c1ccco1,278
N-H,NC(=S)[N]c1ccco1 + hydrogen atom ([H]),338
C-N,amino radical ([NH2]) + S=[C]Nc1ccco1,389
N-H,[NH]C(=S)Nc1ccco1 + hydrogen atom ([H]),403
C-N,[NH]C(N)=S + [c]1ccco1,425
C-H,NC(=S)Nc1cc[c]o1 + hydrogen atom ([H]),497
C-H,NC(=S)Nc1[c]cco1 + hydrogen atom ([H]),499
C-H,NC(=S)Nc1c[c]co1 + hydrogen atom ([H]),499

CCCC(=O)CCO

bond,radicals formed,bond dissociation enthalpy (kJ/mol)
C-C,ethyl radical ([CH2]C) + [CH2]C(=O)CCO,349
C-C,[CH2]C(=O)CCC + [CH2]O,349
C-C,[CH2]CC + O=[C]CCO,356
C-C,CCC[C]=O + [CH2]CO,361
C-C,methyl radical ([CH3]) + [CH2]CC(=O)CCO,375
C-H,CC[CH]C(=O)CCO + hydrogen atom ([H]),384
C-H,CCCC(=O)[CH]CO + hydrogen atom ([H]),393
C-H,CCCC(=O)C[CH]O + hydrogen atom ([H]),395
C-O,[CH2]CC(=O)CCC + hydroxyl radical ([OH]),403
C-H,C[CH]CC(=O)CCO + hydrogen atom ([H]),413
C-H,[CH2]CCC(=O)CCO + hydrogen atom ([H]),425
O-H,CCCC(=O)CC[O] + hydrogen atom ([H]),450

C=CC(CC(C=C)c1ccc(C)cc1)OC

bond,radicals formed,bond dissociation enthalpy (kJ/mol)
C-C,[CH2]C(C=C)OC + C=C[CH]c1ccc(C)cc1,291
C-O,C=C[CH]CC(C=C)c1ccc(C)cc1 + methoxy radical (C[O]),310
C-C,C=C[CH]OC + [CH2]C(C=C)c1ccc(C)cc1,311
C-H,C=C[C](CC(C=C)OC)c1ccc(C)cc1 + hydrogen atom ([H]),341
C-H,C=C[C](CC(C=C)c1ccc(C)cc1)OC + hydrogen atom ([H]),350
C-O,C=CC([O])CC(C=C)c1ccc(C)cc1 + methyl radical ([CH3]),357
C-C,C=CC(C[CH]c1ccc(C)cc1)OC + vinyl radical ([CH]=C),372
C-C,C=C[CH]CC(C=C)OC + Cc1cc[c]cc1,373
C-H,[CH2]c1ccc(C(C=C)CC(C=C)OC)cc1 + hydrogen atom ([H]),374
C-H,[CH2]OC(C=C)CC(C=C)c1ccc(C)cc1 + hydrogen atom ([H]),403
C-C,vinyl radical ([CH]=C) + C=CC(C[CH]OC)c1ccc(C)cc1,408
C-H,C=CC([CH]C(C=C)c1ccc(C)cc1)OC + hydrogen atom ([H]),425
C-C,C=CC(CC(C=C)c1cc[c]cc1)OC + methyl radical ([CH3]),432
C-H,C=[C]C(CC(C=C)OC)c1ccc(C)cc1 + hydrogen atom ([H]),451
C-H,C=[C]C(CC(C=C)c1ccc(C)cc1)OC + hydrogen atom ([H]),457
C-H,[CH]=CC(CC(C=C)OC)c1ccc(C)cc1 + hydrogen atom ([H]),465
C-H,[CH]=CC(CC(C=C)c1ccc(C)cc1)OC + hydrogen atom ([H]),465
C-H,C=CC(CC(C=C)c1c[c]c(C)cc1)OC + hydrogen atom ([H]),470
C-H,C=CC(CC(C=C)c1[c]cc(C)cc1)OC + hydrogen atom ([H]),472

O=C(CC1CO1)CC(O)C1CC1

bond,radicals formed,bond dissociation enthalpy (kJ/mol)
C-C,[CH2]C(=O)CC1CO1 + O[CH]C1CC1,342
C-C,O=[C]CC(O)C1CC1 + [CH2]C1CO1,344
C-C,O=[C]CC1CO1 + [CH2]C(O)C1CC1,365
C-C,[CH2]C(=O)CC(O)C1CC1 + [CH]1CO1,377
C-H,O=C([CH]C1CO1)CC(O)C1CC1 + hydrogen atom ([H]),383
C-H,O=C(C[C](O)C1CC1)CC1CO1 + hydrogen atom ([H]),386
C-H,O=C([CH]C(O)C1CC1)CC1CO1 + hydrogen atom ([H]),392
C-O,O=C(C[CH]C1CC1)CC1CO1 + hydroxyl radical ([OH]),397
C-C,O=C(C[CH]O)CC1CO1 + [CH]1CC1,400
C-H,O=C(C[C]1CO1)CC(O)C1CC1 + hydrogen atom ([H]),427
C-H,O=C(CC1[CH]O1)CC(O)C1CC1 + hydrogen atom ([H]),435
C-H,O=C(CC1CO1)CC(O)[C]1CC1 + hydrogen atom ([H]),451
O-H,[O]C(CC(=O)CC1CO1)C1CC1 + hydrogen atom ([H]),455
C-H,O=C(CC1CO1)CC(O)C1[CH]C1 + hydrogen atom ([H]),458

CC(=O)Oc1cc(N)n[nH]1

bond,radicals formed,bond dissociation enthalpy (kJ/mol)
C-O,acetyl radical (C[C]=O) + Nc1cc([O])[nH]n1,266
N-H,CC(=O)OC1=CC(N)=N[N]1 + hydrogen atom ([H]),375
N-H,CC(=O)Oc1cc([NH])n[nH]1 + hydrogen atom ([H]),379
C-C,methyl radical ([CH3]) + Nc1cc(O[C]=O)[nH]n1,402
C-H,[CH2]C(=O)Oc1cc(N)n[nH]1 + hydrogen atom ([H]),410
C-O,CC([O])=O + Nc1c[c][nH]n1,441
C-N,CC(=O)Oc1c[c]n[nH]1 + amino radical ([NH2]),457
C-H,CC(=O)Oc1[c]c(N)n[nH]1 + hydrogen atom ([H]),509